Computed isomers of C5H7BFNO4 (gas phase, 298.15 K, machine-learned potential, ±0.2 kcal/mol):

isomer: relative enthalpy (kcal/mol)
- O=C1NC(=O)[C@@H](B(O)O)[C@H]1CF: 0.8
- O=C1NC(=O)[C@H](B(O)O)[C@H]1CF: 0.0